Conformers, computed (isolated molecules, atoms numbered as in the SMILES, hydrogens last, from a machine-learned potential, ±0.4 kJ/mol)

CS[C@H]1C[C@H](OC(=O)c2cnc3c(n2)S[C@H](C(=O)O)CC3)C[C@H]1S:

conformer: shape | ΔE (kJ/mol)
1: C1-S2-C3-C4 153°; C4-C5-O6-C7 164°; C5-O6-C7-O8 -2°; O6-C7-C9-C10 174°; S15-C16-C17-O18 -122° | 0.00
2: C1-S2-C3-C4 177°; C4-C5-O6-C7 170°; C5-O6-C7-O8 1°; O6-C7-C9-C10 178°; S15-C16-C17-O18 -172° | 1.46
3: C1-S2-C3-C4 176°; C4-C5-O6-C7 81°; C5-O6-C7-O8 1°; O6-C7-C9-C10 -176°; S15-C16-C17-O18 -4° | 1.53
4: C1-S2-C3-C4 77°; C4-C5-O6-C7 165°; C5-O6-C7-O8 0°; O6-C7-C9-C10 175°; S15-C16-C17-O18 -124° | 4.92
5: C1-S2-C3-C4 84°; C4-C5-O6-C7 168°; C5-O6-C7-O8 -1°; O6-C7-C9-C10 176°; S15-C16-C17-O18 -170° | 5.50

CS[C@H]1C[C@H](OC(=O)c2cnc3c(n2)S[C@@H](C(=O)O)CC3)C[C@H]1S:

1: C1-S2-C3-C4 176°; C4-C5-O6-C7 170°; C5-O6-C7-O8 0°; O6-C7-C9-C10 176°; S15-C16-C17-O18 60° | 0.00
2: C1-S2-C3-C4 -178°; C4-C5-O6-C7 169°; C5-O6-C7-O8 0°; O6-C7-C9-C10 176°; S15-C16-C17-O18 101° | 2.51
3: C1-S2-C3-C4 76°; C4-C5-O6-C7 74°; C5-O6-C7-O8 0°; O6-C7-C9-C10 -173°; S15-C16-C17-O18 46° | 5.55
4: C1-S2-C3-C4 76°; C4-C5-O6-C7 164°; C5-O6-C7-O8 -1°; O6-C7-C9-C10 171°; S15-C16-C17-O18 -138° | 8.60
5: C1-S2-C3-C4 156°; C4-C5-O6-C7 75°; C5-O6-C7-O8 0°; O6-C7-C9-C10 -173°; S15-C16-C17-O18 121° | 10.71